Electron affinities of radicals (calculated, isolated molecules, 298.15 K, ±0.5 kcal/mol)

radical	anion	electron affinity (kcal/mol)
CSCC(C)CC[NH]	CSCC(C)CC[NH-]	25.0
[NH]c1ccc(-c2ccc[nH]2)cc1	[NH-]c1ccc(-c2ccc[nH]2)cc1	40.3
[CH2]C(=O)N(C)Cc1ccncc1	[CH2-]C(=O)N(C)Cc1ccncc1	44.9
Nc1ccc(C2=CC=C[N]2)cc1	Nc1ccc(-c2ccc[n-]2)cc1	47.7
CN1C(OCC2CCC2)CCC1[Si](C)(C)[CH]C(N)=O	CN1C(OCC2CCC2)CCC1[Si](C)(C)[CH-]C(N)=O	48.9
CN1C(OCC2CCC2)CCC1[Si](C)(C)CC([NH])=O	CN1C(OCC2CCC2)CCC1[Si](C)(C)CC([NH-])=O	69.6